## Enthalpies of homolysis of O=CCCC(=O)F, computed (isolated molecules, 298.15 K, ±1.8 kJ/mol)

| bond | radicals formed | enthalpy of homolysis (kJ/mol) |
| --- | --- | --- |
| C-C | [CH2]C=O + [CH2]C(=O)F | 333.8 |
| C-C | formyl radical, [CH]=O + [CH2]CC(=O)F | 352.2 |
| C-H | O=[C]CCC(=O)F + hydrogen atom, [H] | 379.0 |
| C-H | O=C[CH]CC(=O)F + hydrogen atom, [H] | 387.4 |
| C-H | O=CC[CH]C(=O)F + hydrogen atom, [H] | 398.2 |
| C-C | [CH2]CC=O + O=[C]F | 405.6 |
| C-F | O=[C]CCC=O + fluorine atom, [F] | 510.6 |